Geometry, calculated (gas phase, Å, at the energy minimum):

39
C11H19N5O2S2
C 1.019 0.819 -1.400
N 0.710 1.615 -0.215
H -1.173 2.441 -0.538
H 3.846 -0.712 -2.222
H 0.397 -2.411 -0.244
S -2.979 0.676 1.152
H 3.053 1.471 -1.318
N -1.662 -2.062 4.545
O -3.712 -0.547 1.164
H 1.009 -1.432 -3.079
H -0.704 2.225 1.132
H -3.251 -1.794 3.209
N -2.494 0.947 2.711
C -0.683 1.752 0.149
C 0.059 -1.418 -0.548
O -3.571 1.905 0.740
H 2.059 -2.416 -2.070
N -0.843 0.254 4.230
H -0.651 -1.578 -1.366
H 2.056 -0.678 -0.322
C 3.011 -0.674 -2.927
C 1.805 -1.384 -2.327
H -1.927 0.244 -0.801
H 0.173 0.908 -2.093
C 2.253 1.438 -2.065
H -1.398 -1.541 1.002
C -1.497 0.439 0.186
C -2.392 -1.366 3.697
C 1.269 -0.662 -1.090
C -1.912 -0.035 3.516
H 1.255 1.289 0.570
S -0.476 -1.087 5.085
H -2.137 1.879 2.866
H 2.029 2.469 -2.332
H -0.024 -0.534 1.438
H 2.092 0.798 -3.988
N 2.758 0.729 -3.228
C -0.704 -0.792 0.621
H 3.337 -1.174 -3.838
SMILES: O=S(=O)(Nc1cnsn1)[C@@H]1CC[C@H]2CCNC[C@@H]2NC1